Calculated conformers of CCNC(=O)[C@H](O)CF (gas phase, atoms numbered as in the SMILES, hydrogens last, from a machine-learned potential, ±0.4 kJ/mol):

conformer	shape	relative energy (kJ/mol)
1	C1-C2-N3-C4 81°; C2-N3-C4-O5 4°; N3-C4-C6-O7 178°; C4-C6-O7-H17 3°; C4-C6-C8-F9 -71°; hydrogen bond O7-H···O5 1.94 Å	0.0
2	C1-C2-N3-C4 -84°; C2-N3-C4-O5 -2°; N3-C4-C6-O7 173°; C4-C6-O7-H17 6°; C4-C6-C8-F9 -71°; hydrogen bond O7-H···O5 1.94 Å	0.7
3	C1-C2-N3-C4 -83°; C2-N3-C4-O5 -2°; N3-C4-C6-O7 -3°; C4-C6-O7-H17 -171°; C4-C6-C8-F9 180°	3.0
4	C1-C2-N3-C4 131°; C2-N3-C4-O5 2°; N3-C4-C6-O7 0°; C4-C6-O7-H17 -171°; C4-C6-C8-F9 180°	4.8